# Calculated tautomeric equilibria (gas phase, 298.15 K, machine-learned potential, ±1.9 kJ/mol)

tautomer A	tautomer B	ΔH (A to B) (kJ/mol)	ΔG (A to B) (kJ/mol)	B at equilibrium (%)
C=CCOCC=CNC(C)=O	C=CCOCC=CN=C(C)O	62.1	62.2	<1
C=CCOCC=CNC(C)=O	C=CCOCCC=NC(=C)O	101.6	102.5	<1
C=CCOCC=CNC(C)=O	C=CCOCCC=NC(C)=O	37.8	35.7	<1
C=CCOCC=CNC(C)=O	C=CCOCC=CNC(=C)O	111.9	111.1	<1
C=CCOCC=CO	C=CCOCCC=O	-25.4	-29.4	>99
C=CCOCC=CS	C=CCOCCC=S	3.0	0.4	46
C=CC(C(=O)OC)S(C)=O	C=CC(=C(O)OC)S(C)=O	47.6	49.5	<1
C=CC(CC(C)=O)S(C)=O	C=CC(CC(=C)O)S(C)=O	42.4	46.1	<1
C=CC(CC(C)=O)S(C)=O	C=CC(C=C(C)O)S(C)=O	23.1	25.4	<1
C=CC(NC(C)=O)S(C)=O	C=CC(N=C(C)O)S(C)=O	40.2	45.4	<1
C=CC(NC(C)=O)S(C)=O	C=CC(NC(=C)O)S(C)=O	96.7	103.3	<1
C=CC([N+](=O)[O-])S(C)=O	C=CC(=[N+]([O-])O)S(C)=O	25.4	30.0	<1
C=CC(C=O)SC#N	C=CC(=CO)SC#N	-3.8	0.1	49
C=CC(CC(C)=O)SC#N	C=CC(CC(=C)O)SC#N	47.9	49.7	<1
C=CC(CC(C)=O)SC#N	C=CC(C=C(C)O)SC#N	46.3	47.3	<1
C=CC(SC#N)C(=O)O	C=CC(SC#N)=C(O)O	58.1	60.2	<1
C=CC(SC#N)C(=O)OC	C=CC(SC#N)=C(O)OC	68.1	69.5	<1
C=CC(SC#N)C(C)=O	C=C(O)C(=CC)SC#N	31.4	34.2	<1
C=CC(SC#N)C(C)=O	C=CC(SC#N)C(=C)O	49.4	51.5	<1
C=CC(SC#N)C(C)=O	C=CC(SC#N)=C(C)O	14.7	16.9	<1
C=CC(SC#N)C(C)=O	CC=C(SC#N)C(C)=O	-12.8	-11.7	>99